## Conformers (computed, isolated molecules, atoms numbered as in the SMILES, hydrogens last, ±0.004 eV)

### C#C[C@H]1CCC[C@@H](C(C)=O)C1

conformer: shape, ΔE (eV)
1: C6-C7-C8-C9 -86°; C2 on C3 equatorial; C8 on C7 equatorial, 0.000
2: C6-C7-C8-C9 -166°; C2 on C3 equatorial; C8 on C7 equatorial, 0.003
3: C6-C7-C8-C9 -151°, 0.251
4: C6-C7-C8-C9 -66°, 0.257
5: C6-C7-C8-C9 80°, 0.281

### C=C[C@H](CF)O/C=C/CC(=O)O

1: C1-C2-C3-C4 -108°; C2-C3-C4-F5 -53°; C2-C3-O6-C7 -74°; C3-O6-C7-C8 -3°; C7-C8-C9-C10 -116°, 0.000
2: C1-C2-C3-C4 -114°; C2-C3-C4-F5 71°; C2-C3-O6-C7 -155°; C3-O6-C7-C8 -3°; C7-C8-C9-C10 -123°, 0.015
3: C1-C2-C3-C4 -11°; C2-C3-C4-F5 74°; C2-C3-O6-C7 -156°; C3-O6-C7-C8 -1°; C7-C8-C9-C10 121°, 0.021
4: C1-C2-C3-C4 -117°; C2-C3-C4-F5 172°; C2-C3-O6-C7 -72°; C3-O6-C7-C8 -173°; C7-C8-C9-C10 -125°, 0.028
5: C1-C2-C3-C4 126°; C2-C3-C4-F5 -55°; C2-C3-O6-C7 -157°; C3-O6-C7-C8 -1°; C7-C8-C9-C10 -113°, 0.057